Calculated positions (Å) and forces (eV/Å, ±0.009), distorted molecules. Atoms in the order of the SMILES, hydrogens last

**CC(=O)OC1=C[C@@H]([SiH3])C1**

Energy above the relaxed shape: 0.502 eV

19
positions, forces
C -2.107 0.599 3.015 0.110 -0.874 -0.536
C -1.418 -0.257 1.916 1.388 11.001 3.532
O -1.601 -1.307 1.630 -1.443 -9.147 -2.645
O -0.468 0.626 1.338 -0.172 -1.013 -0.271
C 0.278 0.096 0.322 0.006 0.343 0.139
C 0.384 -1.064 -0.339 0.058 -0.020 -0.046
C 1.456 -0.503 -1.265 0.017 -0.039 -0.054
Si 0.962 -0.361 -3.061 0.018 0.008 0.011
C 1.325 0.836 -0.447 -0.018 -0.045 -0.027
H -2.865 -0.030 3.466 -0.116 0.076 0.153
H -1.387 0.917 3.767 0.081 -0.110 -0.104
H -2.560 1.494 2.593 0.071 -0.130 -0.129
H -0.101 -2.021 -0.272 -0.002 -0.034 -0.022
H 2.437 -0.971 -1.153 0.003 0.002 -0.003
H -0.304 0.398 -3.140 0.000 -0.001 -0.001
H 1.999 0.352 -3.838 -0.005 -0.003 -0.004
H 0.763 -1.697 -3.659 -0.004 -0.002 -0.006
H 2.218 1.104 0.115 0.003 0.002 0.002
H 0.971 1.702 -1.009 0.004 -0.013 0.009

**COC[C@@H]1COC(=O)[C@H]1CF**

Energy above the relaxed shape: 8.204 eV

22
positions, forces
C 1.104 -2.136 -1.703 -1.630 -8.390 -4.119
O 0.146 -1.523 -1.111 -1.222 4.960 6.269
C 0.684 -1.032 0.343 8.562 -5.998 -5.395
C -0.017 0.045 0.746 -3.346 -1.454 8.648
C -1.318 -0.670 0.994 -4.602 4.325 2.823
O -2.232 0.645 1.100 -4.872 -3.927 3.320
C -1.846 1.623 0.496 8.152 2.620 -1.915
O -2.108 2.758 0.285 -2.972 1.634 0.033
C -0.337 1.248 0.156 1.970 2.963 -9.252
C 0.898 2.365 0.149 -2.788 -1.413 -3.942
F 2.152 1.903 -0.455 -2.788 0.945 2.145
H 0.448 -2.447 -2.649 2.173 0.095 0.924
H 2.040 -1.883 -2.018 2.367 2.576 -0.435
H 1.353 -3.216 -1.252 -0.545 1.652 -0.257
H 1.829 -0.615 0.155 -2.366 -1.619 0.033
H 0.833 -2.138 0.886 -0.912 3.290 -0.697
H 0.276 0.267 1.881 0.078 -0.358 -1.864
H -1.729 -1.029 1.992 1.721 -0.448 -1.269
H -1.929 -0.978 0.210 0.249 -1.887 -1.702
H -0.350 1.016 -1.059 -0.457 0.322 2.538
H 0.488 3.299 -0.285 0.852 -0.818 -0.818
H 0.619 2.522 1.097 2.377 0.928 4.931

**CC(=O)OC[C@@H](C)ON=O**

Energy above the relaxed shape: 0.446 eV

19
positions, forces
C -1.700 -2.519 -0.533 -0.697 0.910 -0.088
C -1.089 -1.421 0.312 -0.479 0.286 0.846
O -1.675 -0.796 1.197 1.201 -0.994 -1.635
O 0.228 -1.245 -0.023 -1.077 0.593 0.935
C 0.849 -0.162 0.739 1.045 -2.251 -0.214
C 0.519 1.131 0.154 -1.582 2.429 1.100
C 1.213 2.279 0.926 -0.312 -1.685 0.352
O 0.935 1.204 -1.157 1.524 0.254 -1.477
N -0.086 0.836 -2.114 -3.085 -0.070 5.588
O 0.296 0.797 -3.153 2.375 -0.100 -5.477
H -1.114 -3.416 -0.453 0.164 -0.354 0.056
H -1.712 -2.206 -1.587 0.156 -0.068 0.321
H -2.742 -2.672 -0.223 0.502 -0.066 0.002
H 0.566 -0.238 1.777 -0.174 0.028 0.241
H 1.923 -0.400 0.629 -0.435 0.363 0.105
H -0.581 1.333 0.190 0.682 -0.427 0.022
H 0.901 2.284 1.969 -0.036 -0.119 0.032
H 2.279 2.134 0.888 0.460 0.091 -0.045
H 0.947 3.204 0.508 -0.233 1.178 -0.665